## Effects of one substituent (calculated, isolated molecules, 298.15 K, from a machine-learned potential, ±0.02 eV)

### Bond dissociation enthalpy

substituent,molecule,product,bond dissociation enthalpy (eV)
hydroxy,2-hydroxythiophene (Oc1cccs1),Oc1c[c]cs1 + [H],4.989
benzyl,2-benzylthiophene (c1ccc(Cc2cccs2)cc1),[c]1csc(Cc2ccccc2)c1 + [H],4.993
trimethylsilyl,2-trimethylsilylthiophene (C[Si](C)(C)c1cccs1),C[Si](C)(C)c1c[c]cs1 + [H],4.994
4-aminophenyl,2-(4-aminophenyl)thiophene (Nc1ccc(-c2cccs2)cc1),Nc1ccc(-c2c[c]cs2)cc1 + [H],4.995
methyl,2-methylthiophene (Cc1cccs1),Cc1c[c]cs1 + [H],4.997
acetamido,2-acetamidothiophene (CC(=O)Nc1cccs1),CC(=O)Nc1c[c]cs1 + [H],5.000
phenoxy,2-phenoxythiophene (c1ccc(Oc2cccs2)cc1),[c]1csc(Oc2ccccc2)c1 + [H],5.002
fluoro,2-fluorothiophene (Fc1cccs1),Fc1c[c]cs1 + [H],5.004
fluoromethyl,2-fluoromethylthiophene (FCc1cccs1),FCc1c[c]cs1 + [H],5.008
carbamoyl,2-carbamoylthiophene (NC(=O)c1cccs1),NC(=O)c1c[c]cs1 + [H],5.012
carboxymethyl,2-carboxymethylthiophene (O=C(O)Cc1cccs1),O=C(O)Cc1c[c]cs1 + [H],5.020
methylsulfonyl,2-methylsulfonylthiophene (CS(=O)(=O)c1cccs1),CS(=O)(=O)c1c[c]cs1 + [H],5.031

substituent,molecule,product,bond dissociation enthalpy (eV)
hydroxymethyl,CC(C=O)CCCO,[CH3] + O=C[CH]CCCO,3.358
aminomethyl,CC(C=O)CCCN,[CH3] + NCCC[CH]C=O,3.369
acetamido,CC(=O)NCCC(C)C=O,CC(=O)NCC[CH]C=O + [CH3],3.424
cyclopropyl,CC(C=O)CCC1CC1,[CH3] + O=C[CH]CCC1CC1,3.437
acetoxy,CC(=O)OCCC(C)C=O,CC(=O)OCC[CH]C=O + [CH3],3.445
benzyl,CC(C=O)CCCc1ccccc1,[CH3] + O=C[CH]CCCc1ccccc1,3.445
H,CCC(C)C=O,CC[CH]C=O + [CH3],3.449
amino,CC(C=O)CCN,[CH3] + NCC[CH]C=O,3.455
mercapto,CC(C=O)CCS,[CH3] + O=C[CH]CCS,3.489
dimethylamino,CC(C=O)CCN(C)C,[CH3] + CN(C)CC[CH]C=O,3.494
methylsulfonyl,CC(C=O)CCS(C)(=O)=O,[CH3] + CS(=O)(=O)CC[CH]C=O,3.506
bromo,CC(C=O)CCBr,[CH3] + O=C[CH]CCBr,3.509

### Deprotonation enthalpy

substituent,molecule,product,deprotonation enthalpy (eV)
2-hydroxyethyl,O=CCC(CF)CCCO,O=C[CH-]C(CF)CCCO,15.110
difluoromethyl,O=CCC(CF)CC(F)F,O=C[CH-]C(CF)CC(F)F,15.126
trifluoromethyl,O=CCC(CF)CC(F)(F)F,O=C[CH-]C(CF)CC(F)(F)F,15.128
phenoxy,O=CCC(CF)COc1ccccc1,O=C[CH-]C(CF)COc1ccccc1,15.174
chloromethyl,O=CCC(CF)CCCl,O=C[CH-]C(CF)CCCl,15.375
H,CC(CF)CC=O,CC([CH-]C=O)CF,15.615